Geometry, computed (gas phase, Å, at the energy minimum)

24
C12H10Cl2
C 1.54 -1.09 1.54
H 1.44 -2.17 1.62
C -3.08 -0.98 -2.58
Cl 4.10 3.11 3.14
H 0.69 0.63 0.52
C -1.35 0.79 -1.31
H -2.09 -2.50 -1.46
C 2.78 0.93 2.31
H 2.20 1.60 1.69
C 0.63 -0.44 0.63
C -2.14 -1.44 -1.67
H -2.35 2.33 -2.43
H -0.69 1.50 -0.83
H 3.11 -1.12 2.92
C -2.29 1.27 -2.21
H -3.76 -1.66 -3.08
C -3.15 0.38 -2.85
C 2.50 -0.49 2.28
C -0.29 -1.13 -0.08
H 4.37 0.83 3.73
C 3.74 1.43 3.08
H -0.33 -2.20 0.05
Cl -4.31 0.98 -3.97
C -1.26 -0.57 -1.02

Structure: Cl/C=C/C=C\C=C\c1ccc(Cl)cc1